**Effects of one substituent (computed, gas phase, 298.15 K, ±0.02 eV)**

Bond dissociation enthalpy:

{"substituent": "vinyl", "molecule": "C=Cc1cccc(S(=O)(=O)NC[N+](=O)[O-])c1", "product": "C=Cc1cccc(S(=O)(=O)N[CH][N+](=O)[O-])c1 + [H]", "bond_dissociation_enthalpy_ev": 3.927}
{"substituent": "acetamido", "molecule": "CC(=O)Nc1cccc(S(=O)(=O)NC[N+](=O)[O-])c1", "product": "CC(=O)Nc1cccc(S(=O)(=O)N[CH][N+](=O)[O-])c1 + [H]", "bond_dissociation_enthalpy_ev": 3.916}
{"substituent": "formyl", "molecule": "O=Cc1cccc(S(=O)(=O)NC[N+](=O)[O-])c1", "product": "O=Cc1cccc(S(=O)(=O)N[CH][N+](=O)[O-])c1 + [H]", "bond_dissociation_enthalpy_ev": 3.946}
{"substituent": "hydroxy", "molecule": "O=[N+]([O-])CNS(=O)(=O)c1cccc(O)c1", "product": "O=[N+]([O-])[CH]NS(=O)(=O)c1cccc(O)c1 + [H]", "bond_dissociation_enthalpy_ev": 3.936}
{"substituent": "nitro", "molecule": "O=[N+]([O-])CNS(=O)(=O)c1cccc([N+](=O)[O-])c1", "product": "O=[N+]([O-])[CH]NS(=O)(=O)c1cccc([N+](=O)[O-])c1 + [H]", "bond_dissociation_enthalpy_ev": 3.968}
{"substituent": "cyclopropyl", "molecule": "O=[N+]([O-])CNS(=O)(=O)c1cccc(C2CC2)c1", "product": "O=[N+]([O-])[CH]NS(=O)(=O)c1cccc(C2CC2)c1 + [H]", "bond_dissociation_enthalpy_ev": 3.944}
{"substituent": "aminomethyl", "molecule": "NCc1cccc(S(=O)(=O)NC[N+](=O)[O-])c1", "product": "NCc1cccc(S(=O)(=O)N[CH][N+](=O)[O-])c1 + [H]", "bond_dissociation_enthalpy_ev": 3.932}
{"substituent": "methylthio", "molecule": "CSc1cccc(S(=O)(=O)NC[N+](=O)[O-])c1", "product": "CSc1cccc(S(=O)(=O)N[CH][N+](=O)[O-])c1 + [H]", "bond_dissociation_enthalpy_ev": 3.941}
{"substituent": "methoxycarbonyl", "molecule": "COC(=O)c1cccc(S(=O)(=O)NC[N+](=O)[O-])c1", "product": "COC(=O)c1cccc(S(=O)(=O)N[CH][N+](=O)[O-])c1 + [H]", "bond_dissociation_enthalpy_ev": 3.943}
{"substituent": "methoxy", "molecule": "COc1cccc(S(=O)(=O)NC[N+](=O)[O-])c1", "product": "COc1cccc(S(=O)(=O)N[CH][N+](=O)[O-])c1 + [H]", "bond_dissociation_enthalpy_ev": 3.958}
{"substituent": "acetyl", "molecule": "CC(=O)c1cccc(S(=O)(=O)NC[N+](=O)[O-])c1", "product": "CC(=O)c1cccc(S(=O)(=O)N[CH][N+](=O)[O-])c1 + [H]", "bond_dissociation_enthalpy_ev": 3.935}
{"substituent": "tert-butyl", "molecule": "CC(C)(C)c1cccc(S(=O)(=O)NC[N+](=O)[O-])c1", "product": "CC(C)(C)c1cccc(S(=O)(=O)N[CH][N+](=O)[O-])c1 + [H]", "bond_dissociation_enthalpy_ev": 3.945}

{"substituent": "hydroxy", "molecule": "NC(=O)CC(O)CO", "product": "NC(=O)C[CH]CO + [OH]", "bond_dissociation_enthalpy_ev": 4.260}
{"substituent": "carboxy", "molecule": "NC(=O)CC(O)CC(=O)O", "product": "NC(=O)C[CH]CC(=O)O + [OH]", "bond_dissociation_enthalpy_ev": 4.237}
{"substituent": "methylsulfonyl", "molecule": "CS(=O)(=O)CC(O)CC(N)=O", "product": "CS(=O)(=O)C[CH]CC(N)=O + [OH]", "bond_dissociation_enthalpy_ev": 4.155}
{"substituent": "methyl", "molecule": "CCC(O)CC(N)=O", "product": "CC[CH]CC(N)=O + [OH]", "bond_dissociation_enthalpy_ev": 4.325}
{"substituent": "dimethylamino", "molecule": "CN(C)CC(O)CC(N)=O", "product": "CN(C)C[CH]CC(N)=O + [OH]", "bond_dissociation_enthalpy_ev": 4.192}
{"substituent": "H", "molecule": "CC(O)CC(N)=O", "product": "C[CH]CC(N)=O + [OH]", "bond_dissociation_enthalpy_ev": 4.273}
{"substituent": "acetyl", "molecule": "CC(=O)CC(O)CC(N)=O", "product": "CC(=O)C[CH]CC(N)=O + [OH]", "bond_dissociation_enthalpy_ev": 4.238}
{"substituent": "aminomethyl", "molecule": "NCCC(O)CC(N)=O", "product": "NCC[CH]CC(N)=O + [OH]", "bond_dissociation_enthalpy_ev": 4.261}
{"substituent": "tert-butyl", "molecule": "CC(C)(C)CC(O)CC(N)=O", "product": "CC(C)(C)C[CH]CC(N)=O + [OH]", "bond_dissociation_enthalpy_ev": 4.193}
{"substituent": "vinyl", "molecule": "C=CCC(O)CC(N)=O", "product": "C=CC[CH]CC(N)=O + [OH]", "bond_dissociation_enthalpy_ev": 4.305}
{"substituent": "hydroxymethyl", "molecule": "NC(=O)CC(O)CCO", "product": "NC(=O)C[CH]CCO + [OH]", "bond_dissociation_enthalpy_ev": 4.237}
{"substituent": "acetoxy", "molecule": "CC(=O)OCC(O)CC(N)=O", "product": "CC(=O)OC[CH]CC(N)=O + [OH]", "bond_dissociation_enthalpy_ev": 4.229}

Deprotonation enthalpy:

{"substituent": "methylsulfonyl", "molecule": "CC(C)c1ccc(S(C)(=O)=O)[nH]1", "product": "CC(C)c1ccc(S(C)(=O)=O)[n-]1", "deprotonation_enthalpy_ev": 14.638}
{"substituent": "vinyl", "molecule": "C=Cc1ccc(C(C)C)[nH]1", "product": "C=Cc1ccc(C(C)C)[n-]1", "deprotonation_enthalpy_ev": 15.245}
{"substituent": "trifluoromethoxy", "molecule": "CC(C)c1ccc(OC(F)(F)F)[nH]1", "product": "CC(C)c1ccc(OC(F)(F)F)[n-]1", "deprotonation_enthalpy_ev": 14.819}
{"substituent": "aminomethyl", "molecule": "CC(C)c1ccc(CN)[nH]1", "product": "CC(C)c1ccc(CN)[n-]1", "deprotonation_enthalpy_ev": 15.333}
{"substituent": "amino", "molecule": "CC(C)c1ccc(N)[nH]1", "product": "CC(C)c1ccc(N)[n-]1", "deprotonation_enthalpy_ev": 15.420}
{"substituent": "silyl", "molecule": "CC(C)c1ccc([SiH3])[nH]1", "product": "CC(C)c1ccc([SiH3])[n-]1", "deprotonation_enthalpy_ev": 15.164}
{"substituent": "chloro", "molecule": "CC(C)c1ccc(Cl)[nH]1", "product": "CC(C)c1ccc(Cl)[n-]1", "deprotonation_enthalpy_ev": 14.992}
{"substituent": "propynyl", "molecule": "CC#Cc1ccc(C(C)C)[nH]1", "product": "CC#Cc1ccc(C(C)C)[n-]1", "deprotonation_enthalpy_ev": 15.249}
{"substituent": "H", "molecule": "CC(C)c1ccc[nH]1", "product": "CC(C)c1ccc[n-]1", "deprotonation_enthalpy_ev": 15.477}
{"substituent": "acetyl", "molecule": "CC(=O)c1ccc(C(C)C)[nH]1", "product": "CC(=O)c1ccc(C(C)C)[n-]1", "deprotonation_enthalpy_ev": 15.006}
{"substituent": "carboxy", "molecule": "CC(C)c1ccc(C(=O)O)[nH]1", "product": "CC(C)c1ccc(C(=O)O)[n-]1", "deprotonation_enthalpy_ev": 14.685}
{"substituent": "dimethylphosphino", "molecule": "CC(C)c1ccc(P(C)C)[nH]1", "product": "CC(C)c1ccc(P(C)C)[n-]1", "deprotonation_enthalpy_ev": 15.259}